# Computed isomers of C14H20 (gas phase, 298.15 K, ±0.2 kcal/mol)

isomer,relative enthalpy (kcal/mol)
CC[C@H]1CC[C@@H](c2ccc(C)cc2)C1,0.0
CC[C@H]1CC[C@H](c2ccc(C)cc2)C1,0.0